# Calculated reaction thermochemistry (isolated molecules, 298.15 K, ±3 kJ/mol)

| reaction | type | ΔH (kJ/mol) |
| --- | --- | --- |
| CC(=O)C(O)CO + methane (C) → CC(O)CO + acetaldehyde (CC=O) | exchange of groups with methane | 45.1 |
| CC(=O)C(O)CO + methylamine (CN) → CN=C(C)C(O)CO + water (O) | imine formation with methylamine | -8.1 |
| CC(=O)C(O)Cc1ccccc1 + methane (C) → acetone (CC(C)=O) + (2-hydroxyethyl)benzene (OCCc1ccccc1) | exchange of groups with methane | 26.7 |
| CC(=O)C(O)Cc1ccccc1 + chlorine (ClCl) → CC(=O)C(O)Cc1ccc(Cl)cc1 + hydrogen chloride (Cl) | chlorination of the aromatic ring | -123.2 |
| CC(=O)CC(C)O + chlorine (ClCl) → CC(=O)CC(O)CCl + hydrogen chloride (Cl) | chlorination of a saturated carbon | -118.0 |
| CC(=O)CC(C)O + hydrogen cyanide (C#N) → CC(O)CC(C)(O)C#N | addition of hydrogen cyanide to the carbonyl group | -37.5 |
| CC(=O)CC(O)B(O)O + hydroxylamine (NO) → CC(CC(O)B(O)O)=NO + water (O) | oxime formation | -23.5 |
| CC(=O)CC(O)B(O)O + water (O) → CC(O)(O)CC(O)B(O)O | hydration of the carbonyl group | -18.4 |
| CC(=O)CC(O)C(C)(C)C → CC(=O)C=CC(C)(C)C + water (O) | loss of water | 43.1 |
| CC(=O)CC(O)C(C)(C)C + water (O) → CC(O)(O)CC(O)C(C)(C)C | hydration of the carbonyl group | -22.0 |
| CC(=O)CC(O)C1CC1 + hydrogen ([H][H]) → CC(O)CC(O)C1CC1 | hydrogenation of the C=O bond | -54.5 |
| CC(=O)CC(O)C1CC1 + hydroxylamine (NO) → CC(CC(O)C1CC1)=NO + water (O) | oxime formation | -40.8 |
| CC(=O)CC(O)C1CO1 → CC(=O)C=CC1CO1 + water (O) | loss of water | 45.8 |
| CC(=O)CC(O)C1CO1 + water (O) → CC(O)(O)CC(O)C1CO1 | hydration of the carbonyl group | -30.1 |
| CC(=O)CC(O)CC(=O)O + methane (C) → 2-butanone (CCC(C)=O) + O=C(O)CCO | exchange of groups with methane | 29.3 |
| CC(=O)CC(O)CC(=O)O + methylamine (CN) → CNC(=O)CC(O)CC(C)=O + water (O) | condensation of the acid with methylamine | -33.7 |